## Reaction enthalpies from bond strengths (calculated, gas phase, 298.15 K, bond dissociation enthalpies in kcal/mol, from a machine-learned potential, ±0.4 kcal/mol)

CC(=O)OCOC=CN + [H][H] → CC=O + NC=COCO; broken C-O in CC(=O)OCOC=CN 97.8, H-H in [H][H] 104.1; formed C-H in CC=O 89.1, O-H in NC=COCO 101.7; ΔH 201.9 - 190.8 = 11.1 kcal/mol

N#CCF + Br → FCBr + C#N; broken C-C in N#CCF 115.4, Br-H in Br 87.2; formed C-Br in FCBr 69.8, C-H in C#N 126.3; ΔH 202.6 - 196.1 = 6.5 kcal/mol